# Bond strengths, computed (gas phase, 298.15 K, ±2 kJ/mol)

## CCC(N)C(=O)NCN(C)C

{"bond": "N-H", "radicals_formed": "CCC(N)C(=O)[N]CN(C)C + hydrogen atom ([H])", "bond_dissociation_enthalpy_kj_per_mol": 462.6}
{"bond": "C-H", "radicals_formed": "[CH2]CC(N)C(=O)NCN(C)C + hydrogen atom ([H])", "bond_dissociation_enthalpy_kj_per_mol": 424.0}
{"bond": "N-H", "radicals_formed": "CCC([NH])C(=O)NCN(C)C + hydrogen atom ([H])", "bond_dissociation_enthalpy_kj_per_mol": 422.5}
{"bond": "C-N", "radicals_formed": "CCC(N)[C]=O + CN(C)C[NH]", "bond_dissociation_enthalpy_kj_per_mol": 412.5}
{"bond": "C-H", "radicals_formed": "C[CH]C(N)C(=O)NCN(C)C + hydrogen atom ([H])", "bond_dissociation_enthalpy_kj_per_mol": 409.7}
{"bond": "C-H", "radicals_formed": "[CH2]N(C)CNC(=O)C(N)CC + hydrogen atom ([H])", "bond_dissociation_enthalpy_kj_per_mol": 397.3}
{"bond": "C-H", "radicals_formed": "CCC(N)C(=O)N[CH]N(C)C + hydrogen atom ([H])", "bond_dissociation_enthalpy_kj_per_mol": 386.6}
{"bond": "C-N", "radicals_formed": "CCC(N)C([NH])=O + [CH2]N(C)C", "bond_dissociation_enthalpy_kj_per_mol": 386.3}
{"bond": "C-C", "radicals_formed": "methyl radical ([CH3]) + [CH2]C(N)C(=O)NCN(C)C", "bond_dissociation_enthalpy_kj_per_mol": 376.9}
{"bond": "C-H", "radicals_formed": "CC[C](N)C(=O)NCN(C)C + hydrogen atom ([H])", "bond_dissociation_enthalpy_kj_per_mol": 348.0}
{"bond": "C-N", "radicals_formed": "CC[CH]C(=O)NCN(C)C + amino radical ([NH2])", "bond_dissociation_enthalpy_kj_per_mol": 346.5}
{"bond": "C-C", "radicals_formed": "CC[CH]N + CN(C)CN[C]=O", "bond_dissociation_enthalpy_kj_per_mol": 346.0}
{"bond": "C-N", "radicals_formed": "CCC(N)C(=O)NC[N]C + methyl radical ([CH3])", "bond_dissociation_enthalpy_kj_per_mol": 336.2}
{"bond": "C-N", "radicals_formed": "[CH2]NC(=O)C(N)CC + C[N]C", "bond_dissociation_enthalpy_kj_per_mol": 315.5}
{"bond": "C-C", "radicals_formed": "ethyl radical ([CH2]C) + CN(C)CNC(=O)[CH]N", "bond_dissociation_enthalpy_kj_per_mol": 307.2}

## CCC(N)C(=O)NCS

{"bond": "N-H", "radicals_formed": "CCC(N)C(=O)[N]CS + hydrogen atom ([H])", "bond_dissociation_enthalpy_kj_per_mol": 457.3}
{"bond": "C-H", "radicals_formed": "[CH2]CC(N)C(=O)NCS + hydrogen atom ([H])", "bond_dissociation_enthalpy_kj_per_mol": 421.1}
{"bond": "N-H", "radicals_formed": "CCC([NH])C(=O)NCS + hydrogen atom ([H])", "bond_dissociation_enthalpy_kj_per_mol": 418.3}
{"bond": "C-H", "radicals_formed": "C[CH]C(N)C(=O)NCS + hydrogen atom ([H])", "bond_dissociation_enthalpy_kj_per_mol": 411.1}
{"bond": "C-N", "radicals_formed": "CCC(N)[C]=O + [NH]CS", "bond_dissociation_enthalpy_kj_per_mol": 409.8}
{"bond": "C-N", "radicals_formed": "CCC(N)C([NH])=O + [CH2]S", "bond_dissociation_enthalpy_kj_per_mol": 386.2}
{"bond": "C-H", "radicals_formed": "CCC(N)C(=O)N[CH]S + hydrogen atom ([H])", "bond_dissociation_enthalpy_kj_per_mol": 383.2}
{"bond": "C-C", "radicals_formed": "methyl radical ([CH3]) + [CH2]C(N)C(=O)NCS", "bond_dissociation_enthalpy_kj_per_mol": 376.9}
{"bond": "S-H", "radicals_formed": "CCC(N)C(=O)NC[S] + hydrogen atom ([H])", "bond_dissociation_enthalpy_kj_per_mol": 368.5}
{"bond": "C-H", "radicals_formed": "CC[C](N)C(=O)NCS + hydrogen atom ([H])", "bond_dissociation_enthalpy_kj_per_mol": 359.9}
{"bond": "C-C", "radicals_formed": "CC[CH]N + O=[C]NCS", "bond_dissociation_enthalpy_kj_per_mol": 353.1}
{"bond": "C-N", "radicals_formed": "CC[CH]C(=O)NCS + amino radical ([NH2])", "bond_dissociation_enthalpy_kj_per_mol": 344.7}
{"bond": "C-C", "radicals_formed": "ethyl radical ([CH2]C) + N[CH]C(=O)NCS", "bond_dissociation_enthalpy_kj_per_mol": 319.1}
{"bond": "C-S", "radicals_formed": "[CH2]NC(=O)C(N)CC + sulfanyl radical ([SH])", "bond_dissociation_enthalpy_kj_per_mol": 286.7}